# Tautomers (computed, isolated molecules, 298.15 K, ±0.5 kcal/mol)

tautomer A	tautomer B	ΔH (A to B) (kcal/mol)	ΔG (A to B) (kcal/mol)
O=CC=C(O)CCl	O=CCC(=O)CCl	3.5	2.2
O=C(C=CO)CCl	O=CCC(=O)CCl	4.0	2.9
OC=CC(O)=CCl	O=CCC(=O)CCl	-7.8	-9.0
O=CCC(O)=CCl	O=CCC(=O)CCl	-6.6	-6.8
O=CC=C(O)c1ccc([N+](=O)[O-])cc1	O=CCC(=O)c1ccc([N+](=O)[O-])cc1	4.6	3.5
O=C(C=CO)c1ccc([N+](=O)[O-])cc1	O=CCC(=O)c1ccc([N+](=O)[O-])cc1	4.9	3.9
O=CC=C(O)c1ccccc1	O=CCC(=O)c1ccccc1	4.0	2.7
O=C(C=CO)c1ccccc1	O=CCC(=O)c1ccccc1	4.4	3.3
O=CC=C(O)c1ccco1	O=CCC(=O)c1ccco1	4.7	3.3
O=C(C=CO)c1ccco1	O=CCC(=O)c1ccco1	5.3	4.0
C#CC(=CC=C)C(O)=CCO	C#CC(=CC=C)C(=O)CCO	-12.6	-12.1
C#CC=C(O)C(=CC=C)CCl	C#CCC(=O)C(=CC=C)CCl	-1.9	-2.2